## Reaction enthalpies from bond strengths, computed (gas phase, 298.15 K, bond dissociation enthalpies in kJ/mol, ±2 kJ/mol)

CP(C)c1[nH]nnc1Cl + CCl -> C + CP(CCl)c1[nH]nnc1Cl
Broken: H-C in CP(C)c1[nH]nnc1Cl 412.9, C-Cl in CCl 349.7
Formed: H-C in C 438.0, C-Cl in CP(CCl)c1[nH]nnc1Cl 332.6
ΔH = 762.6 - 770.6 = -8.0 kJ/mol

CP(C)c1c[nH]cn1 + N -> CP(CN)c1c[nH]cn1 + [H][H]
Broken: C-H in CP(C)c1c[nH]cn1 413.6, N-H in N 448.6
Formed: C-N in CP(CN)c1c[nH]cn1 342.1, H-H in [H][H] 435.4
ΔH = 862.2 - 777.5 = 84.7 kJ/mol

CP(C)c1c[nH]nn1 + [H][H] -> CPC + c1c[nH]nn1
Broken: P-C in CP(C)c1c[nH]nn1 395.9, H-H in [H][H] 435.4
Formed: P-H in CPC 335.3, C-H in c1c[nH]nn1 501.9
ΔH = 831.3 - 837.2 = -5.9 kJ/mol